# Bond dissociation enthalpy by substituent, computed (isolated molecules, 298.15 K, ±0.5 kcal/mol)

substituent,molecule,product,bond dissociation enthalpy (kcal/mol)
methylthio,CSC(O)C(=O)OCCN,CSC(O)C([O])=O + [CH2]CN,87.8
aminomethyl,NCCOC(=O)C(O)CN,[CH2]CN + NCC(O)C([O])=O,90.7
acetyl,CC(=O)C(O)C(=O)OCCN,CC(=O)C(O)C([O])=O + [CH2]CN,92.5
benzyl,NCCOC(=O)C(O)Cc1ccccc1,[CH2]CN + [O]C(=O)C(O)Cc1ccccc1,92.9
ethyl,CCC(O)C(=O)OCCN,CCC(O)C([O])=O + [CH2]CN,92.9